Relaxed molecules: calculated positions (Å); atoms in no particular order

18
C4H8BFO4
C -0.166 -0.242 -0.683
O -0.592 -2.269 0.506
H -0.199 -3.131 0.694
O 2.317 0.334 -1.204
H -0.015 1.498 1.510
C 0.294 -1.608 -0.253
H -0.414 -0.137 2.096
F -1.843 1.252 2.298
H 2.372 -0.628 -1.114
O 1.349 -2.115 -0.569
H -2.115 -0.328 0.272
H -1.641 1.267 -0.313
C -1.281 0.365 0.178
C -0.790 0.734 1.558
O 0.747 2.076 -1.045
H -0.591 -0.423 -1.680
H 1.516 2.604 -1.270
B 1.052 0.751 -0.980

Bonds of each atom but hydrogen, with their lengths:
C1: C6 1.504, C13 1.534, H16 1.099, B18 1.599
O2: H3 0.966, C6 1.341
O4: H9 0.968, B18 1.351
C6: C1 1.504, O2 1.341, O10 1.212
F8: C14 1.387
O10: C6 1.212
C13: C1 1.534, H11 1.088, H12 1.088, C14 1.511
C14: H5 1.089, H7 1.091, F8 1.387, C13 1.511
O15: H17 0.960, B18 1.361
B18: C1 1.599, O4 1.351, O15 1.361

Double bond: C6=O10

SMILES: O=C(O)[C@@H](CCF)B(O)O

Atoms in the order of the SMILES: O10, C6, O2, C1, C13, C14, F8, B18, O4, O15


22
C6H14BP
H -1.435 -2.677 -0.608
C -1.655 -0.780 0.292
H 0.343 1.324 -2.359
H 2.994 -0.409 0.086
H -2.138 1.241 0.816
H 1.365 -0.100 -2.086
H 3.875 1.115 -0.129
H -2.315 -2.362 1.591
H -1.512 1.051 -0.828
C -2.270 -1.276 1.566
H -0.848 -1.232 -1.605
C -1.410 0.709 0.201
P 1.476 1.499 -0.224
C -1.287 -1.609 -0.691
H 2.086 1.445 -2.573
H 0.261 0.624 1.921
H -1.699 -0.929 2.428
H -3.281 -0.880 1.674
C 3.005 0.652 0.332
H 3.090 0.764 1.411
B 0.053 0.848 0.764
C 1.302 0.982 -1.976

Bonds of each atom but hydrogen, with their lengths:
C2: C10 1.499, C12 1.512, C14 1.338
C10: C2 1.499, H8 1.087, H17 1.091, H18 1.091
C12: C2 1.512, H5 1.091, H9 1.089, B21 1.574
P13: C19 1.834, B21 1.851, C22 1.835
C14: H1 1.081, C2 1.338, H11 1.082
C19: H4 1.089, H7 1.088, P13 1.834, H20 1.088
B21: C12 1.574, P13 1.851, H16 1.197
C22: H3 1.088, H6 1.089, P13 1.835, H15 1.089

Double bond: C2=C14

SMILES: C=C(C)CBP(C)C

Atoms in the order of the SMILES: C14, C2, C10, C12, B21, P13, C22, C19


20
C8H7FN2OS
H 1.787 3.484 -0.836
C -0.107 -0.505 -0.030
H -2.304 -2.535 1.599
H -0.308 1.411 0.694
C 1.107 1.586 -0.681
S 2.158 1.129 -1.871
F -1.324 -4.420 0.129
C -1.113 -0.900 0.858
H 1.259 -1.154 -1.553
C 0.485 -1.448 -0.866
H 0.514 -3.522 -1.447
C 0.069 -2.776 -0.807
C -1.528 -2.219 0.919
C -0.926 -3.139 0.078
O -0.491 3.093 1.323
H 0.601 4.667 0.665
C 0.359 3.599 0.615
N 1.115 2.947 -0.313
N 0.219 0.865 0.014
H -1.571 -0.163 1.506

Bonds of each atom but hydrogen, with their lengths:
C2: C8 1.399, C10 1.392, N19 1.409
C5: S6 1.652, N18 1.410, N19 1.338
S6: C5 1.652
F7: C14 1.342
C8: C2 1.399, C13 1.384, H20 1.083
C10: C2 1.392, H9 1.076, C12 1.393
C12: C10 1.393, H11 1.079, C14 1.380
C13: H3 1.079, C8 1.384, C14 1.384
C14: F7 1.342, C12 1.380, C13 1.384
O15: C17 1.216
C17: O15 1.216, H16 1.096, N18 1.363
N18: H1 1.007, C5 1.410, C17 1.363
N19: C2 1.409, H4 1.019, C5 1.338

Double bonds: C5=S6, O15=C17
Aromatic bonds: C2:C8, C2:C10, C8:C13, C10:C12, C12:C14, C13:C14

SMILES: O=CNC(=S)Nc1ccc(F)cc1

Atoms in the order of the SMILES: O15, C17, N18, C5, S6, N19, C2, C8, C13, C14, F7, C12, C10


23
C8H14Si
H -0.021 1.839 -0.855
H -3.999 1.617 0.215
H 1.404 -1.253 2.042
H -1.232 2.438 -1.989
H -1.006 -1.458 1.543
H -0.694 0.760 -2.075
C -1.881 0.105 0.514
H 1.687 -2.485 -0.787
Si 3.272 -0.331 0.596
H 3.336 1.044 1.131
C -0.857 -0.737 0.743
C -2.033 1.198 -0.447
H -3.357 2.695 -1.143
C -3.194 1.874 -0.460
H 3.391 -0.278 -0.877
H -2.749 -0.034 1.148
C 1.114 -2.211 0.087
C -0.932 1.578 -1.394
C 0.458 -0.858 0.093
H 0.654 -0.243 -0.769
H 4.411 -1.099 1.140
C 1.659 -1.138 0.996
H 0.568 -3.023 0.547

Bonds of each atom but hydrogen, with their lengths:
C7: C11 1.345, C12 1.463, H16 1.084
Si9: H10 1.477, H15 1.479, H21 1.478, C22 1.847
C11: H5 1.087, C7 1.345, C19 1.472
C12: C7 1.463, C14 1.344, C18 1.501
C14: H2 1.082, C12 1.344, H13 1.080
C17: H8 1.080, C19 1.504, C22 1.508, H23 1.081
C18: H1 1.090, H4 1.088, H6 1.091, C12 1.501
C19: C11 1.472, C17 1.504, H20 1.077, C22 1.528
C22: H3 1.083, Si9 1.847, C17 1.508, C19 1.528

Double bonds: C7=C11, C12=C14

SMILES: C=C(C)/C=C\[C@@H]1C[C@H]1[SiH3]

Atoms in the order of the SMILES: C14, C12, C18, C7, C11, C19, C17, C22, Si9


24
C8H13OPS
H -0.638 -3.132 -1.325
C -0.767 -2.866 -0.275
C -0.137 2.129 0.625
H -1.731 -2.375 -0.147
H 1.965 2.362 0.841
C -1.658 3.556 -0.030
H -0.775 -3.779 0.321
P 0.573 -1.761 0.322
H -1.970 4.446 -0.546
C 2.034 -2.694 -0.277
C -1.320 1.690 1.132
H 1.296 0.852 1.482
H 2.913 -2.054 -0.208
H 1.908 -3.019 -1.312
C 0.478 -0.492 -1.016
O -0.330 3.271 -0.091
C 1.231 1.576 0.673
C -2.315 2.627 0.704
S 1.749 0.782 -0.884
H -0.507 -0.023 -1.001
H 2.195 -3.566 0.354
H 0.623 -0.952 -1.997
H -3.368 2.612 0.917
H -1.452 0.811 1.739

Bonds of each atom but hydrogen, with their lengths:
C2: H1 1.091, H4 1.089, H7 1.090, P8 1.837
C3: C11 1.360, O16 1.362, C17 1.476
C6: H9 1.075, O16 1.360, C18 1.354
P8: C2 1.837, C10 1.834, C15 1.847
C10: P8 1.834, H13 1.089, H14 1.092, H21 1.088
C11: C3 1.360, C18 1.432, H24 1.076
C15: P8 1.847, S19 1.804, H20 1.091, H22 1.093
O16: C3 1.362, C6 1.360
C17: C3 1.476, H5 1.088, H12 1.088, S19 1.823
C18: C6 1.354, C11 1.432, H23 1.074
S19: C15 1.804, C17 1.823

Aromatic bonds: C3:C11, C3:O16, C6:O16, C6:C18, C11:C18

SMILES: CP(C)CSCc1ccco1

Atoms in the order of the SMILES: C2, P8, C10, C15, S19, C17, C3, C11, C18, C6, O16


28
C13H13NO
H -0.269 -3.673 -2.131
H -0.714 1.276 3.337
H 1.421 2.728 2.093
H 2.874 0.964 2.969
C -0.119 -1.991 -0.800
C -1.140 0.844 1.242
C 0.035 0.030 0.685
C -0.525 1.710 2.357
H 2.160 0.600 0.585
H -1.546 1.474 0.448
N -1.062 -2.937 -5.440
H 1.039 1.788 -0.074
C -0.651 -1.817 -3.139
C -0.741 -0.429 -3.009
H 0.271 -0.761 1.403
H -0.984 0.172 -3.874
O 1.301 0.243 3.983
C -0.205 -0.607 -0.654
C -0.520 0.163 -1.777
H -0.597 1.239 -1.691
C -0.338 -2.600 -2.028
C 0.992 1.723 2.095
H -1.949 0.207 1.597
C -0.878 -2.436 -4.412
C 1.777 0.921 3.106
C 1.176 1.052 0.719
H 0.125 -2.600 0.060
H -0.935 2.717 2.352

Bonds of each atom but hydrogen, with their lengths:
C5: C18 1.394, C21 1.388, H27 1.082
C6: C7 1.534, C8 1.540, H10 1.092, H23 1.089
C7: C6 1.534, H15 1.094, C18 1.502, C26 1.532
C8: H2 1.088, C6 1.540, C22 1.540, H28 1.087
N11: C24 1.158
C13: C14 1.397, C21 1.395, C24 1.434
C14: C13 1.397, H16 1.081, C19 1.385
O17: C25 1.206
C18: C5 1.394, C7 1.502, C19 1.398
C19: C14 1.385, C18 1.398, H20 1.082
C21: H1 1.080, C5 1.388, C13 1.395
C22: H3 1.093, C8 1.540, C25 1.510, C26 1.542
C24: N11 1.158, C13 1.434
C25: H4 1.106, O17 1.206, C22 1.510
C26: C7 1.532, H9 1.091, H12 1.091, C22 1.542

Double bond: O17=C25
Triple bond: N11#C24
Aromatic bonds: C5:C18, C5:C21, C13:C14, C13:C21, C14:C19, C18:C19

SMILES: N#Cc1ccc([C@@H]2CC[C@@H](C=O)C2)cc1

Atoms in the order of the SMILES: N11, C24, C13, C14, C19, C18, C7, C6, C8, C22, C25, O17, C26, C5, C21